Enthalpies of isomers of C7H10O2S, computed (isolated molecules, 298.15 K, machine-learned potential, ±0.2 kcal/mol):

{"isomer": "C[C@H](O)[C@H](O)c1cccs1", "enthalpy_above_the_lowest_of_these_kcal_per_mol": 0.4}
{"isomer": "C[C@H](O)[C@@H](O)c1cccs1", "enthalpy_above_the_lowest_of_these_kcal_per_mol": 0.0}